**Computed conformers (isolated molecules, atoms numbered as in the SMILES, hydrogens last, from a machine-learned potential, ±0.4 kJ/mol)**

**O[C@H]1C[C@H]2[C@H](C(F)(F)F)[C@H](O)O[C@@]2(Br)[C@@H](OC(F)(F)F)S1**

conformer: shape | energy above the lowest (kJ/mol)
1: H22-O1-C2-C3 -169°; C4-C5-C6-F7 -42°; C5-C10-O11-H29 -178°; C13-C15-O16-C17 -126°; C15-O16-C17-F18 62°; O1 on C2 axial; C5 on C4 axial; O12 on C13 equatorial; Br14 on C13 axial; O16 on C15 axial | 0.0
2: H22-O1-C2-C3 -169°; C4-C5-C6-F7 -170°; C5-C10-O11-H29 -55°; C13-C15-O16-C17 -128°; C15-O16-C17-F18 -59°; O1 on C2 axial; C5 on C4 axial; O12 on C13 equatorial; Br14 on C13 axial; O16 on C15 axial | 3.8
3: H22-O1-C2-C3 171°; C4-C5-C6-F7 74°; C5-C10-O11-H29 -176°; C13-C15-O16-C17 -132°; C15-O16-C17-F18 -177° | 4.9

**O[C@H]1C[C@H]2[C@@H](C(F)F)CC[C@@]23CCOC[C@H]3N1**

1: H18-O1-C2-C3 -66°; C4-C5-C6-F7 -66° | 0.0
2: H18-O1-C2-C3 -67°; C4-C5-C6-F7 53° | 5.6
3: H18-O1-C2-C3 -176°; C4-C5-C6-F7 -179° | 9.1
4: H18-O1-C2-C3 -176°; C4-C5-C6-F7 53° | 11.1
5: H18-O1-C2-C3 73°; C4-C5-C6-F7 -178° | 16.3

**O[C@H]1C[C@H]2[C@@H](C(F)F)CC[C@@]23CCOC[C@@H]3N1**

1: H18-O1-C2-C3 -171°; C4-C5-C6-F7 -65° | 0.0
2: H18-O1-C2-C3 53°; C4-C5-C6-F7 -66° | 7.2
3: H18-O1-C2-C3 163°; C4-C5-C6-F7 179° | 7.8
4: H18-O1-C2-C3 -47°; C4-C5-C6-F7 51° | 13.3
5: H18-O1-C2-C3 165°; C4-C5-C6-F7 178° | 14.3